Calculated conformers of C=C[C@@H](CC(C)=O)S/C=C\CC(=O)O (gas phase, atoms numbered as in the SMILES, hydrogens last, machine-learned potential, ±0.004 eV):

conformer  shape                                                                                                                        ΔE (eV)
1          C1-C2-C3-C4 127°; C2-C3-C4-C5 -170°; C3-C4-C5-C6 -123°; C2-C3-S8-C9 76°; C3-S8-C9-C10 123°; hydrogen bond O14-H···O7 2.02 Å  0.000
2          C1-C2-C3-C4 121°; C2-C3-C4-C5 -72°; C3-C4-C5-C6 160°; C2-C3-S8-C9 63°; C3-S8-C9-C10 157°                                     0.066
3          C1-C2-C3-C4 121°; C2-C3-C4-C5 -162°; C3-C4-C5-C6 177°; C2-C3-S8-C9 -62°; C3-S8-C9-C10 -133°                                  0.077
4          C1-C2-C3-C4 117°; C2-C3-C4-C5 -75°; C3-C4-C5-C6 160°; C2-C3-S8-C9 62°; C3-S8-C9-C10 178°                                     0.119